**Conformers of O=C(Nc1ccccc1)[C@@H]1CC[C@H]2Oc3cnncc3[C@@H]2C1 (calculated, gas phase, atoms numbered as in the SMILES, hydrogens last, from a machine-learned potential, ±0.4 kJ/mol)**

conformer  shape                                                                                                                      relative energy (kJ/mol)
1          O1-C2-N3-C4 0°; C2-N3-C4-C5 180°; O1-C2-C10-C11 62°; C2 on C10 equatorial; O14 on C13 equatorial; C20 on C21 equatorial    0.0
2          O1-C2-N3-C4 -2°; C2-N3-C4-C5 179°; O1-C2-C10-C11 71°; C2 on C10 equatorial; O14 on C13 equatorial; C20 on C21 equatorial   0.2
3          O1-C2-N3-C4 0°; C2-N3-C4-C5 179°; O1-C2-C10-C11 -109°; C2 on C10 equatorial; O14 on C13 equatorial; C20 on C21 equatorial  7.8